**Geometry, computed (isolated molecules, Å, at the energy minimum)**

C=C[C@H](O/C=C/NC(C)=O)C1CCC1, C11H17NO2

Rotational constants (GHz): 1.453, 0.280, 0.262

31
C11H17NO2
C -2.4526 -0.5877 -0.4354
C -1.3443 -1.3232 -0.3957
C -0.1594 -1.0031 0.4634
O 1.0629 -1.1063 -0.2714
C 1.3536 -0.1019 -1.1380
C 0.6129 0.9760 -1.4087
N 1.0463 1.9613 -2.3085
C 0.2871 3.0588 -2.5911
C 0.8996 4.0353 -3.5627
O -0.8062 3.2431 -2.0877
C -0.0315 -1.9764 1.6106
C -1.1056 -1.9276 2.7184
C 0.0187 -2.1779 3.7490
C 1.0352 -1.6958 2.6904
H -2.5335 0.3375 0.1214
H -3.3052 -0.8824 -1.0295
H -1.2689 -2.2409 -0.9688
H -0.2495 0.0134 0.8655
H 2.3135 -0.2682 -1.6094
H -0.3587 1.1776 -0.9935
H 1.9431 1.8678 -2.7486
H 1.0695 4.9769 -3.0447
H 0.1864 4.2198 -4.3620
H 1.8385 3.6878 -3.9886
H 0.0756 -2.9889 1.2166
H -1.5126 -0.9200 2.8144
H -1.9278 -2.6364 2.6640
H -0.0288 -1.6381 4.6914
H 0.1358 -3.2407 3.9538
H 1.2202 -0.6241 2.7741
H 1.9860 -2.2157 2.6112

C=C[C@H](O/C=C\NC(C)=O)C1CCC1, C11H17NO2

Rotational constants (GHz): 1.021, 0.347, 0.300

31
C11H17NO2
C 2.5204 -0.6171 1.3792
C 2.1329 -1.6141 0.5875
C 1.0320 -1.5230 -0.4283
O 0.5303 -0.1977 -0.5523
C 1.3120 0.6521 -1.2858
C 1.0680 1.9618 -1.2520
N 0.0570 2.4894 -0.4494
C -0.2347 3.8251 -0.4122
C -1.4024 4.1949 0.4672
O 0.3874 4.6449 -1.0596
C -0.1276 -2.4275 -0.0593
C -1.0002 -2.0674 1.1639
C -2.2283 -2.5614 0.3659
C -1.4024 -2.4032 -0.9302
H 2.0669 0.3615 1.3123
H 3.3065 -0.7602 2.1057
H 2.6058 -2.5870 0.6660
H 1.4161 -1.8389 -1.4075
H 2.0973 0.2177 -1.8866
H 1.6272 2.6741 -1.8330
H -0.4920 1.8444 0.0909
H -2.2987 4.2556 -0.1488
H -1.2181 5.1749 0.8957
H -1.5737 3.4710 1.2615
H 0.2516 -3.4469 0.0342
H -1.0272 -0.9889 1.3106
H -0.7708 -2.5535 2.1088
H -2.4406 -3.6084 0.5762
H -3.1488 -1.9894 0.4503
H -1.5418 -1.4176 -1.3707
H -1.5041 -3.1650 -1.6999

CC(=O)O[C@](N)(C#N)CC1CCC1, C9H14N2O2

Rotational constants (GHz): 1.193, 0.555, 0.466

27
C9H14N2O2
C -1.8384 0.7319 -2.8160
C -1.5318 -0.5383 -2.0844
O -2.0758 -1.5982 -2.2532
O -0.5376 -0.3423 -1.1880
C -0.1354 -1.4846 -0.3746
N 0.3516 -2.6013 -1.1073
C -1.3037 -1.8998 0.4368
N -2.1754 -2.1813 1.1411
C 0.9574 -0.9364 0.5390
C 0.5561 0.2378 1.4047
C 1.6455 0.8360 2.3236
C 1.0397 2.2308 2.0559
C 0.3838 1.6452 0.7875
H -2.1181 1.5041 -2.1025
H -2.6450 0.5578 -3.5187
H -0.9484 1.0731 -3.3407
H 1.2045 -2.3640 -1.5933
H -0.3406 -2.9428 -1.7589
H 1.2909 -1.7667 1.1625
H 1.7910 -0.6495 -0.1085
H -0.3235 -0.0165 1.9992
H 2.6290 0.7428 1.8600
H 1.6995 0.4800 3.3497
H 0.2929 2.4858 2.8057
H 1.7239 3.0671 1.9361
H -0.6215 1.9672 0.5277
H 1.0293 1.7619 -0.0834

CSc1cccc(S(C)(=O)=O)c1C1CC1, C11H14O2S2

Rotational constants (GHz): 0.860, 0.366, 0.281

29
C11H14O2S2
C 3.2641 -0.4014 2.4783
S 2.5971 -0.2953 0.8134
C 0.8969 0.0717 1.1088
C 0.4086 0.3296 2.3895
C -0.9445 0.5533 2.5945
C -1.8263 0.4868 1.5298
C -1.3394 0.2457 0.2459
S -2.6262 0.1584 -0.9930
C -2.3459 -1.3678 -1.8347
O -2.4887 1.2342 -1.9301
O -3.8662 0.0139 -0.2857
C 0.0305 0.0694 -0.0086
C 0.6364 -0.1956 -1.3478
C 0.3744 0.6393 -2.5751
C 1.6971 0.7377 -1.8879
H 4.3029 -0.6949 2.3464
H 2.7526 -1.1600 3.0662
H 3.2343 0.5591 2.9873
H 1.0771 0.3526 3.2356
H -1.3118 0.7557 3.5903
H -2.8890 0.6055 1.6725
H -3.1887 -1.4667 -2.5157
H -1.4113 -1.3235 -2.3822
H -2.3515 -2.1733 -1.1057
H 0.8418 -1.2457 -1.5277
H 0.3256 0.1176 -3.5199
H -0.3055 1.4680 -2.4789
H 2.5662 0.2899 -2.3442
H 1.8898 1.6358 -1.3211

O=Cc1nonc1O, C3H2N2O3

Rotational constants (GHz): 3.988, 2.092, 1.372

10
C3H2N2O3
O 1.9099 0.9081 -0.3532
C 1.5371 -0.0658 0.2723
C 0.1185 -0.4068 0.3015
N -0.4013 -1.4222 0.9363
O -1.7287 -1.3577 0.6965
N -2.0632 -0.2781 -0.1091
C -0.9265 0.3081 -0.3524
O -0.8103 1.3978 -1.0983
H 2.2322 -0.7087 0.8243
H 0.1323 1.6253 -1.1179